Bond dissociation enthalpies (computed, isolated molecules, 298.15 K, machine-learned potential, ±2 kJ/mol):

**N#CCc1ccc(C(F)F)o1**

bond,radicals formed,bond dissociation enthalpy (kJ/mol)
C-H,N#CCc1c[c]c(C(F)F)o1 + hydrogen atom ([H]),508
C-H,N#CCc1[c]cc(C(F)F)o1 + hydrogen atom ([H]),507
C-C,N#CCc1cc[c]o1 + F[CH]F,469
C-F,N#CCc1ccc([CH]F)o1 + fluorine atom ([F]),440
C-C,[CH2]C#N + FC(F)c1cc[c]o1,433
C-C,[C]#N + [CH2]c1ccc(C(F)F)o1,431
C-H,N#CCc1ccc([C](F)F)o1 + hydrogen atom ([H]),398
C-H,N#C[CH]c1ccc(C(F)F)o1 + hydrogen atom ([H]),335

**C=CC1CCC(C)CC1**

bond,radicals formed,bond dissociation enthalpy (kJ/mol)
C-H,[CH]=CC1CCC(C)CC1 + hydrogen atom ([H]),464
C-H,C=[C]C1CCC(C)CC1 + hydrogen atom ([H]),451
C-H,[CH2]C1CCC(C=C)CC1 + hydrogen atom ([H]),426
C-C,vinyl radical ([CH]=C) + CC1CC[CH]CC1,418
C-H,C=CC1[CH]CC(C)CC1 + hydrogen atom ([H]),416
C-H,C=CC1C[CH]C(C)CC1 + hydrogen atom ([H]),415
C-H,C=CC1CC[C](C)CC1 + hydrogen atom ([H]),407
C-C,C=CC1CC[CH]CC1 + methyl radical ([CH3]),374
C-H,C=C[C]1CCC(C)CC1 + hydrogen atom ([H]),350

**silylcyclopropane ([SiH3]C1CC1)**

bond,radicals formed,bond dissociation enthalpy (kJ/mol)
C-H,[SiH3]C1[CH]C1 + hydrogen atom ([H]),451
C-H,[SiH3][C]1CC1 + hydrogen atom ([H]),429
C-Si,[SiH3] + [CH]1CC1,398
Si-H,[SiH2]C1CC1 + hydrogen atom ([H]),385